# Conformers (calculated, isolated molecules, atoms numbered as in the SMILES, hydrogens last, from a machine-learned potential, ±0.1 kcal/mol)

## P/C=C\c1ccco1

{"conformer": "1", "shape": "H9-P1-C2-C3 -59°; C2-C3-C4-C5 179°", "energy_above_the_lowest_kcal_per_mol": 0.00}
{"conformer": "2", "shape": "H9-P1-C2-C3 150°; C2-C3-C4-C5 9°", "energy_above_the_lowest_kcal_per_mol": 0.35}
{"conformer": "3", "shape": "H9-P1-C2-C3 48°; C2-C3-C4-C5 -1°", "energy_above_the_lowest_kcal_per_mol": 2.10}
{"conformer": "4", "shape": "H9-P1-C2-C3 46°; C2-C3-C4-C5 -179°", "energy_above_the_lowest_kcal_per_mol": 2.81}

## P/C=C\c1ccncc1

{"conformer": "1", "shape": "H10-P1-C2-C3 136°; C2-C3-C4-C5 35°", "energy_above_the_lowest_kcal_per_mol": 0.00}
{"conformer": "2", "shape": "H10-P1-C2-C3 47°; C2-C3-C4-C5 90°", "energy_above_the_lowest_kcal_per_mol": 4.09}

## C=CC/C=C\S

{"conformer": "1", "shape": "C1-C2-C3-C4 5°; C2-C3-C4-C5 -82°; C4-C5-S6-H14 20°", "energy_above_the_lowest_kcal_per_mol": 0.00}
{"conformer": "2", "shape": "C1-C2-C3-C4 118°; C2-C3-C4-C5 114°; C4-C5-S6-H14 180°", "energy_above_the_lowest_kcal_per_mol": 0.23}
{"conformer": "3", "shape": "C1-C2-C3-C4 -10°; C2-C3-C4-C5 115°; C4-C5-S6-H14 180°", "energy_above_the_lowest_kcal_per_mol": 0.40}
{"conformer": "4", "shape": "C1-C2-C3-C4 117°; C2-C3-C4-C5 -117°; C4-C5-S6-H14 179°", "energy_above_the_lowest_kcal_per_mol": 0.70}
{"conformer": "5", "shape": "C1-C2-C3-C4 120°; C2-C3-C4-C5 101°; C4-C5-S6-H14 -6°", "energy_above_the_lowest_kcal_per_mol": 0.88}

## C[Si](C)(C)/C=C/S

{"conformer": "1", "shape": "C1-Si2-C5-C6 0°; C5-C6-S7-H19 0°", "energy_above_the_lowest_kcal_per_mol": 0.00}
{"conformer": "2", "shape": "C1-Si2-C5-C6 60°; C5-C6-S7-H19 -180°", "energy_above_the_lowest_kcal_per_mol": 1.59}

## Cc1ccc(/C=C/S)cc1

{"conformer": "1", "shape": "C4-C5-C6-C7 11°; C6-C7-S8-H18 1°", "energy_above_the_lowest_kcal_per_mol": 0.00}
{"conformer": "2", "shape": "C4-C5-C6-C7 -14°; C6-C7-S8-H18 151°", "energy_above_the_lowest_kcal_per_mol": 0.07}

## FC(F)(F)c1ccc(/C=C/S)cc1

{"conformer": "1", "shape": "F1-C2-C5-C6 -144°; C7-C8-C9-C10 11°; C9-C10-S11-H18 1°", "energy_above_the_lowest_kcal_per_mol": 0.00}
{"conformer": "2", "shape": "F1-C2-C5-C6 85°; C7-C8-C9-C10 162°; C9-C10-S11-H18 157°", "energy_above_the_lowest_kcal_per_mol": 0.16}